## Conformers, computed (isolated molecules, atoms numbered as in the SMILES, hydrogens last, ±0.4 kJ/mol)

### O=C(O)CC1=C[C@@H](C2CC2)C1

conformer: shape, relative energy (kJ/mol)
- 1: O1-C2-O3-H12 0°; O1-C2-C4-C5 10°; C2-C4-C5-C6 -116°; C6-C7-C8-C9 34°, 0.00
- 2: O1-C2-O3-H12 0°; O1-C2-C4-C5 0°; C2-C4-C5-C6 -120°; C6-C7-C8-C9 -96°, 0.11
- 3: O1-C2-O3-H12 0°; O1-C2-C4-C5 -2°; C2-C4-C5-C6 120°; C6-C7-C8-C9 -96°, 0.39
- 4: O1-C2-O3-H12 0°; O1-C2-C4-C5 -4°; C2-C4-C5-C6 119°; C6-C7-C8-C9 30°, 0.63
- 5: O1-C2-O3-H12 0°; O1-C2-C4-C5 -65°; C2-C4-C5-C6 -123°; C6-C7-C8-C9 -167°, 2.16

### C=C(C)[C@H]1CC[C@@H](C(=O)O)CC1

- 1: C1-C2-C4-C5 118°; C6-C7-C8-O9 -5°; C7-C8-O10-H24 178°; C2 on C4 equatorial; C8 on C7 axial, 0.00
- 2: C1-C2-C4-C5 10°; C6-C7-C8-O9 111°; C7-C8-O10-H24 179°; C2 on C4 axial; C8 on C7 equatorial, 5.27
- 3: C1-C2-C4-C5 96°; C6-C7-C8-O9 106°; C7-C8-O10-H24 178°; C2 on C4 axial; C8 on C7 equatorial, 15.95
- 4: C1-C2-C4-C5 95°; C6-C7-C8-O9 -118°; C7-C8-O10-H24 -180°; C2 on C4 axial; C8 on C7 equatorial, 18.31

### C=C(C)[C@H]1CC[C@H](C(=O)O)CC1

- 1: C1-C2-C4-C5 118°; C6-C7-C8-O9 -108°; C7-C8-O10-H24 -178°; C2 on C4 equatorial; C8 on C7 equatorial, 0.00
- 2: C1-C2-C4-C5 118°; C6-C7-C8-O9 117°; C7-C8-O10-H24 180°; C2 on C4 equatorial; C8 on C7 equatorial, 2.54
- 3: C1-C2-C4-C5 -16°; C6-C7-C8-O9 117°; C7-C8-O10-H24 180°; C2 on C4 equatorial; C8 on C7 equatorial, 3.22
- 4: C1-C2-C4-C5 118°; C6-C7-C8-O9 -18°; C7-C8-O10-H24 -2°; C2 on C4 equatorial; C8 on C7 equatorial, 20.92
- 5: C1-C2-C4-C5 111°; C6-C7-C8-O9 -106°; C7-C8-O10-H24 1°; C2 on C4 equatorial; C8 on C7 equatorial, 20.99

### CNC1CCC1

- 1: C1-N2-C3-C4 -173°, 0.00
- 2: C1-N2-C3-C4 -82°, 4.33

### CN(C)C1=C[C@@H](CC(=O)O)C1

- 1: C1-N2-C4-C5 -150°; C5-C6-C7-C8 170°; C6-C7-C8-O9 -3°; C7-C8-O10-H22 179°, 0.00
- 2: C1-N2-C4-C5 150°; C5-C6-C7-C8 170°; C6-C7-C8-O9 1°; C7-C8-O10-H22 -180°, 0.36
- 3: C1-N2-C4-C5 -150°; C5-C6-C7-C8 43°; C6-C7-C8-O9 78°; C7-C8-O10-H22 177°, 1.17
- 4: C1-N2-C4-C5 12°; C5-C6-C7-C8 -70°; C6-C7-C8-O9 -3°; C7-C8-O10-H22 180°, 1.26
- 5: C1-N2-C4-C5 152°; C5-C6-C7-C8 46°; C6-C7-C8-O9 81°; C7-C8-O10-H22 177°, 3.82

### C=Cc1cccc(CC(C)(C)C)c1

- 1: C1-C2-C3-C4 172°; C6-C7-C8-C9 -91°; C7-C8-C9-C10 61°, 0.00
- 2: C1-C2-C3-C4 8°; C6-C7-C8-C9 -90°; C7-C8-C9-C10 -60°, 0.22
- 3: C1-C2-C3-C4 6°; C6-C7-C8-C9 90°; C7-C8-C9-C10 -60°, 0.27